Conformers (computed, isolated molecules, atoms numbered as in the SMILES, hydrogens last, machine-learned potential, ±0.4 kJ/mol):

CO[C@@H]1CCCCC[C@@H]2O[C@@H]3C[C@H](CN)[C@@H]3C[C@@]21F:

conformer: shape | energy above the lowest (kJ/mol)
- 1: C1-O2-C3-C4 -157°; C12-C13-C14-N15 -173°; C13-C14-N15-H41 59° | 0.0
- 2: C1-O2-C3-C4 -73°; C12-C13-C14-N15 67°; C13-C14-N15-H41 58° | 3.6
- 3: C1-O2-C3-C4 -72°; C12-C13-C14-N15 -47°; C13-C14-N15-H41 -84° | 7.4
- 4: C1-O2-C3-C4 -84°; C12-C13-C14-N15 -172°; C13-C14-N15-H41 -59° | 16.2
- 5: C1-O2-C3-C4 -69°; C12-C13-C14-N15 -177°; C13-C14-N15-H41 -179° | 18.4

CO[C@@H]1CCCCC[C@@H]2O[C@H]3C[C@H](CN)[C@@H]3C[C@@]21F:

- 1: C1-O2-C3-C4 -80°; C12-C13-C14-N15 71°; C13-C14-N15-H41 -180°; C8 on C9 axial; C12 on C11 equatorial; C13 on C16 equatorial; F19 on C18 axial; C3 on C18 equatorial | 0.0
- 2: C1-O2-C3-C4 -83°; C12-C13-C14-N15 -175°; C13-C14-N15-H41 64°; C8 on C9 axial; C12 on C11 equatorial; C13 on C16 equatorial; F19 on C18 axial; C3 on C18 equatorial | 0.8
- 3: C1-O2-C3-C4 -153°; C12-C13-C14-N15 71°; C13-C14-N15-H41 180°; C8 on C9 axial; C12 on C11 equatorial; C13 on C16 equatorial; F19 on C18 axial; C3 on C18 equatorial | 2.3
- 4: C1-O2-C3-C4 -160°; C12-C13-C14-N15 -174°; C13-C14-N15-H41 67° | 2.6
- 5: C1-O2-C3-C4 -80°; C12-C13-C14-N15 -48°; C13-C14-N15-H41 -173°; C8 on C9 axial; C12 on C11 equatorial; C13 on C16 equatorial; F19 on C18 axial; C3 on C18 equatorial | 3.8

CO[C@@H]1CCCCCO1:

conformer: shape; energy above the lowest (kJ/mol)
- 1: C1-O2-C3-C4 -170°; 0.0
- 2: C1-O2-C3-C4 -176°; 10.7
- 3: C1-O2-C3-C4 -172°; 14.3
- 4: C1-O2-C3-C4 -71°; 17.5
- 5: C1-O2-C3-C4 77°; 20.8

CO[C@@H]1CCCCN(C[C@@H](Cc2nnon2)Oc2cnsn2)C1:

conformer: shape | energy above the lowest (kJ/mol)
- 1: C1-O2-C3-C4 -68°; C7-N8-C9-C10 78°; N8-C9-C10-C11 82°; C9-C10-C11-C12 -56°; C10-C11-C12-N13 93° | 0.0
- 2: C1-O2-C3-C4 -80°; C7-N8-C9-C10 154°; N8-C9-C10-C11 -31°; C9-C10-C11-C12 -51°; C10-C11-C12-N13 147° | 14.0
- 3: C1-O2-C3-C4 -160°; C7-N8-C9-C10 149°; N8-C9-C10-C11 -178°; C9-C10-C11-C12 -177°; C10-C11-C12-N13 -91° | 19.5
- 4: C1-O2-C3-C4 -80°; C7-N8-C9-C10 160°; N8-C9-C10-C11 -40°; C9-C10-C11-C12 -175°; C10-C11-C12-N13 -115° | 19.8
- 5: C1-O2-C3-C4 -154°; C7-N8-C9-C10 96°; N8-C9-C10-C11 170°; C9-C10-C11-C12 -70°; C10-C11-C12-N13 86° | 20.3

CO[C@@H]1CCCCN(C[C@H](Cc2nnon2)Oc2cnsn2)C1:

- 1: C1-O2-C3-C4 -82°; C7-N8-C9-C10 154°; N8-C9-C10-C11 -79°; C9-C10-C11-C12 64°; C10-C11-C12-N13 63° | 0.0
- 2: C1-O2-C3-C4 -154°; C7-N8-C9-C10 151°; N8-C9-C10-C11 -71°; C9-C10-C11-C12 63°; C10-C11-C12-N13 -104° | 0.7
- 3: C1-O2-C3-C4 -152°; C7-N8-C9-C10 157°; N8-C9-C10-C11 -60°; C9-C10-C11-C12 -69°; C10-C11-C12-N13 -89° | 1.0
- 4: C1-O2-C3-C4 -62°; C7-N8-C9-C10 82°; N8-C9-C10-C11 52°; C9-C10-C11-C12 178°; C10-C11-C12-N13 -58° | 3.7
- 5: C1-O2-C3-C4 -154°; C7-N8-C9-C10 83°; N8-C9-C10-C11 -165°; C9-C10-C11-C12 68°; C10-C11-C12-N13 54° | 11.9

CO[C@@H]1CCCCN1CS[C@@H]1C[C@@H](NC(C)=O)Cc2[nH]nnc2O1:

- 1: C1-O2-C3-C4 -80°; C7-N8-C9-S10 81°; N8-C9-S10-C11 57°; C9-S10-C11-C12 -178°; C12-C13-N14-C15 -164°; O2 on C3 axial; C9 on N8 equatorial | 0.0
- 2: C1-O2-C3-C4 -100°; C7-N8-C9-S10 -64°; N8-C9-S10-C11 175°; C9-S10-C11-C12 -175°; C12-C13-N14-C15 -165°; O2 on C3 axial; C9 on N8 equatorial | 5.5
- 3: C1-O2-C3-C4 -91°; C7-N8-C9-S10 -93°; N8-C9-S10-C11 58°; C9-S10-C11-C12 179°; C12-C13-N14-C15 -163°; O2 on C3 axial; C9 on N8 equatorial | 9.0
- 4: C1-O2-C3-C4 -100°; C7-N8-C9-S10 -63°; N8-C9-S10-C11 174°; C9-S10-C11-C12 -176°; C12-C13-N14-C15 -79°; O2 on C3 axial; C9 on N8 equatorial | 13.5
- 5: C1-O2-C3-C4 -166°; C7-N8-C9-S10 161°; N8-C9-S10-C11 97°; C9-S10-C11-C12 -161°; C12-C13-N14-C15 -165°; O2 on C3 equatorial; C9 on N8 axial; hydrogen bond N14-H···O2 2.08 Å | 14.8